Bond lengths and angles of O=[N+]([O-])C/C(=N/O)Oc1ccccc1, computed (isolated molecules, atoms numbered as in the SMILES, hydrogens last)

{"bond": "O1=N2", "length_angstrom": 1.219}
{"bond": "N2-O3", "length_angstrom": 1.218}
{"bond": "N2-C4", "length_angstrom": 1.503}
{"bond": "C4-C5", "length_angstrom": 1.485}
{"bond": "C5=N6", "length_angstrom": 1.276}
{"bond": "N6-O7", "length_angstrom": 1.390}
{"bond": "C5-O8", "length_angstrom": 1.350}
{"bond": "O8-C9", "length_angstrom": 1.394}
{"bond": "C9:C10", "length_angstrom": 1.385}
{"bond": "C10:C11", "length_angstrom": 1.390}
{"bond": "C11:C12", "length_angstrom": 1.391}
{"bond": "C12:C13", "length_angstrom": 1.391}
{"bond": "C13:C14", "length_angstrom": 1.390}
{"bond": "C14:C9", "length_angstrom": 1.384}

{"angle": "O1-N2-O3", "value_degrees": 125.9}
{"angle": "O1-N2-C4", "value_degrees": 117.6}
{"angle": "O3-N2-C4", "value_degrees": 116.5}
{"angle": "N2-C4-C5", "value_degrees": 111.4}
{"angle": "C4-C5-N6", "value_degrees": 117.3}
{"angle": "C4-C5-O8", "value_degrees": 113.5}
{"angle": "N6-C5-O8", "value_degrees": 128.9}
{"angle": "C5-N6-O7", "value_degrees": 112.4}
{"angle": "C5-O8-C9", "value_degrees": 120.7}
{"angle": "O8-C9-C10", "value_degrees": 121.8}
{"angle": "O8-C9-C14", "value_degrees": 116.1}
{"angle": "C10-C9-C14", "value_degrees": 122.0}
{"angle": "C9-C10-C11", "value_degrees": 118.5}
{"angle": "C10-C11-C12", "value_degrees": 120.7}